# Computed geometry (isolated molecules, Å, at the energy minimum)

21
C8H10N2O
C 0.620 -1.272 -1.731
H 2.312 -0.296 -2.877
H 1.266 -1.535 1.074
N -0.120 2.628 1.332
C -1.911 0.963 2.259
C 1.390 -0.083 -2.342
H -0.649 0.154 -0.663
H -0.223 -1.691 -2.274
N -0.554 -1.000 1.733
H 1.299 -2.076 -1.445
H -1.755 0.814 3.327
C 1.497 0.512 -0.922
C -1.788 -0.385 1.546
O -2.726 -0.894 0.987
H 1.385 1.583 -0.784
C 0.344 -1.007 0.832
H -2.912 1.349 2.090
H 2.405 0.177 -0.421
H 0.743 0.523 -2.974
C 0.292 -0.373 -0.509
C -0.915 1.908 1.763
SMILES: N#CCC(=O)/N=C\C1CCC1

17
C3H6F3NO3S
H 1.732 -0.228 -2.266
H 0.519 2.237 -1.762
F 0.335 -1.671 2.929
H -1.756 -0.459 1.893
H 1.670 0.621 -0.709
F 0.529 0.450 2.625
O 0.912 1.598 -2.365
N -0.082 -0.304 -1.301
S -1.083 0.334 -0.184
C 1.138 0.427 -1.637
O -2.418 0.151 -0.646
H -0.616 -0.626 -2.096
F 1.415 -0.922 1.222
H -1.118 -1.763 0.869
C -0.948 -0.751 1.226
C 0.349 -0.708 2.000
O -0.578 1.614 0.201
SMILES: O=S(=O)(CC(F)(F)F)NCO

17
C6H5BrN2O3
O 0.124 -1.759 0.380
C 0.015 1.910 -0.159
C 1.454 -1.197 2.569
N -1.053 1.540 -1.934
C -1.324 -0.872 -2.147
Br 0.847 2.940 1.146
O -1.923 -0.746 -3.195
H -1.122 -1.841 -1.684
C -0.829 0.316 -1.430
O 0.990 -0.159 1.695
N -0.554 2.530 -1.186
H 0.614 -1.771 2.949
H 2.131 -1.859 2.037
H -1.545 1.740 -2.789
H 1.967 -0.683 3.373
C 0.331 -0.592 0.622
C -0.120 0.504 -0.247
SMILES: COC(=O)c1c(Br)n[nH]c1C=O

22
C6H11NO3S
H 1.288 0.148 -2.454
N -1.111 -1.932 0.279
O -0.090 0.945 1.567
C 0.586 -0.047 1.458
O -0.460 0.419 -1.496
H -1.060 2.077 -0.387
C -0.699 -2.257 1.523
C -1.403 1.439 -1.202
S 1.977 -0.174 0.357
H -2.318 0.943 -0.894
H -0.747 -1.158 -0.259
C 0.805 0.926 -1.866
H 0.681 1.812 -2.499
C 0.311 -1.326 2.200
H 2.644 1.645 -1.002
C 1.675 1.277 -0.667
H 1.213 2.031 -0.031
O -1.088 -3.241 2.121
H -0.096 -1.086 3.180
H -1.597 2.040 -2.094
H -1.738 -2.578 -0.165
H 1.226 -1.904 2.332
SMILES: COCCSC(=O)CC(N)=O

22
C6H11N3O2
H 1.628 -0.559 0.382
H 0.438 2.853 -2.174
H -0.196 0.161 1.945
H -2.028 -0.850 -1.615
H 1.873 1.943 -1.728
H 0.459 -3.223 0.639
C 1.087 2.589 -1.342
H -0.993 -1.393 1.708
H 1.514 3.482 -0.902
C -2.239 0.706 0.433
N -3.170 1.319 0.734
N 0.889 -2.479 0.103
O 0.115 2.220 0.829
H 1.802 -2.812 -0.173
O -0.215 0.712 -0.817
H 1.523 -1.464 1.882
C -1.083 -0.124 0.016
H -0.804 -1.812 -1.012
C 1.017 -1.276 0.931
C 0.291 1.857 -0.303
N -1.573 -1.193 -0.781
C -0.336 -0.656 1.244
SMILES: CC(=O)O[C@](N)(C#N)CCN

9
CH2N4O2
N -0.351 1.563 0.302
C -0.131 0.216 0.108
N 1.146 -0.256 -0.119
O 1.131 -1.470 -0.835
O -2.157 0.449 0.558
N -1.572 1.691 0.573
H 1.691 0.411 -0.647
N -1.207 -0.494 0.255
H 1.451 -2.111 -0.195
SMILES: ONc1nnon1